**Geometry (calculated, isolated molecules, Å, at the energy minimum)**

39
C14H15F3N3O2PS
H 0.5811 5.8569 -2.4670
C 0.6963 -5.8462 0.6997
C -2.0551 4.4936 -1.9451
H 2.4649 -7.5829 -0.3820
H 3.7181 -6.3502 -0.5255
H 0.4410 -6.8398 1.0362
C -0.3862 2.8263 -0.4838
H 0.6761 4.1044 -2.7852
C 1.7392 -5.6047 -0.1533
C 0.7042 4.8728 -2.0146
F -1.9036 4.2239 3.2319
H -1.8579 3.7417 -2.7084
P -0.6380 4.6390 -0.7851
H 1.1937 -1.4747 -0.7358
O -0.6138 3.1222 1.9032
S 1.8775 -3.9218 -0.4795
C 0.5234 -3.5412 0.5189
C -1.8956 3.2999 2.2924
H -0.2713 -0.4713 2.4652
H -0.2552 1.1147 3.0506
H -2.9566 4.2298 -1.3946
C -0.0996 0.9449 1.0618
N 0.0552 0.4788 2.3365
H 2.5849 -6.6110 -1.8491
O -0.9280 -1.9828 1.5215
F -2.6959 3.6818 1.3030
N 0.5544 -1.1924 -0.0110
C -0.0207 -2.1852 0.7271
C 0.1372 0.1565 -0.0745
C 0.0013 -4.6726 1.0839
H -2.2146 5.4626 -2.4181
C 2.6827 -6.5883 -0.7645
H 0.2515 0.1375 -2.2058
F -2.4231 2.1803 2.8029
H 1.6702 4.8496 -1.5120
C 0.0756 0.7530 -1.3292
N -0.1543 2.0412 -1.5488
H -0.8518 -4.6367 1.7432
C -0.4074 2.2905 0.7951
SMILES: Cc1ccc(C(=O)Nc2cnc(P(C)C)c(OC(F)(F)F)c2N)s1